## Bond lengths and angles, computed (isolated molecules, atoms numbered as in the SMILES, hydrogens last)

### CC(=O)[C@@](CCO)([C@@H]1CCCS[C@@H]2CCCCC[C@H]2C1)S(C)(=O)=O

bond: length (Å)
- C1-C2: 1.501
- C2=O3: 1.212
- C2-C4: 1.554
- C4-C5: 1.540
- C5-C6: 1.530
- C6-O7: 1.422
- C4-C8: 1.559
- C8-C9: 1.548
- C9-C10: 1.529
- C10-C11: 1.526
- C11-S12: 1.818
- S12-C13: 1.834
- C13-C14: 1.536
- C14-C15: 1.530
- C15-C16: 1.526
- C16-C17: 1.526
- C17-C18: 1.530
- C18-C19: 1.542
- C19-C20: 1.538
- C4-S21: 1.820
- S21-C22: 1.765
- S21=O23: 1.437
- S21=O24: 1.439
- C20-C8: 1.535
- C19-C13: 1.536
- C1-H25: 1.086
- C1-H26: 1.088
- C1-H27: 1.090
- C5-H28: 1.092
- C5-H29: 1.089
- C6-H30: 1.089
- C6-H31: 1.084
- O7-H32: 0.959
- C8-H33: 1.085
- C9-H34: 1.093
- C9-H35: 1.093
- C10-H36: 1.094
- C10-H37: 1.092
- C11-H38: 1.090
- C11-H39: 1.089
- C13-H40: 1.096
- C14-H41: 1.094
- C14-H42: 1.089
- C15-H43: 1.093
- C15-H44: 1.091
- C16-H45: 1.092
- C16-H46: 1.092
- C17-H47: 1.093
- C17-H48: 1.091
- C18-H49: 1.095
- C18-H50: 1.091
- C19-H51: 1.093
- C20-H52: 1.091
- C20-H53: 1.092
- C22-H54: 1.088
- C22-H55: 1.086
- C22-H56: 1.085

angle: value (degrees)
- C1-C2-O3: 120.5
- C1-C2-C4: 120.9
- O3-C2-C4: 118.6
- C2-C4-C5: 115.4
- C2-C4-C8: 106.2
- C2-C4-S21: 104.0
- C5-C4-C8: 112.3
- C5-C4-S21: 106.9
- C8-C4-S21: 111.7
- C4-C5-C6: 120.6
- C5-C6-O7: 109.0
- C4-C8-C9: 109.7
- C4-C8-C20: 113.9
- C9-C8-C20: 112.1

### CC(=O)[C@@](CCO)([C@@H]1CCCS[C@H]2CCCCC[C@@H]2C1)S(C)(=O)=O

bond: length (Å)
- C1-C2: 1.505
- C2=O3: 1.212
- C2-C4: 1.556
- C4-C5: 1.550
- C5-C6: 1.529
- C6-O7: 1.415
- C4-C8: 1.573
- C8-C9: 1.549
- C9-C10: 1.526
- C10-C11: 1.519
- C11-S12: 1.805
- S12-C13: 1.835
- C13-C14: 1.537
- C14-C15: 1.528
- C15-C16: 1.520
- C16-C17: 1.521
- C17-C18: 1.530
- C18-C19: 1.538
- C19-C20: 1.546
- C4-S21: 1.830
- S21-C22: 1.770
- S21=O23: 1.444
- S21=O24: 1.435
- C20-C8: 1.537
- C19-C13: 1.551
- C1-H25: 1.087
- C1-H26: 1.086
- C1-H27: 1.089
- C5-H28: 1.088
- C5-H29: 1.091
- C6-H30: 1.089
- C6-H31: 1.093
- O7-H32: 0.964
- C8-H33: 1.092
- C9-H34: 1.088
- C9-H35: 1.086
- C10-H36: 1.091
- C10-H37: 1.093
- C11-H38: 1.091
- C11-H39: 1.090
- C13-H40: 1.089
- C14-H41: 1.093
- C14-H42: 1.093
- C15-H43: 1.092
- C15-H44: 1.091
- C16-H45: 1.092
- C16-H46: 1.095
- C17-H47: 1.095
- C17-H48: 1.092
- C18-H49: 1.092
- C18-H50: 1.094
- C19-H51: 1.094
- C20-H52: 1.092
- C20-H53: 1.087
- C22-H54: 1.088
- C22-H55: 1.087
- C22-H56: 1.085

angle: value (degrees)
- C1-C2-O3: 119.8
- C1-C2-C4: 124.1
- O3-C2-C4: 116.1
- C2-C4-C5: 106.1
- C2-C4-C8: 109.3
- C2-C4-S21: 114.2
- C5-C4-C8: 113.1
- C5-C4-S21: 108.9
- C8-C4-S21: 105.5
- C4-C5-C6: 119.3
- C5-C6-O7: 114.4
- C4-C8-C9: 112.5
- C4-C8-C20: 112.0
- C9-C8-C20: 112.5

### CC(=O)[C@@](CCO)([C@@H]1CCCS[C@H]2CCCCC[C@H]2C1)S(C)(=O)=O

bond: length (Å)
- C1-C2: 1.500
- C2=O3: 1.214
- C2-C4: 1.552
- C4-C5: 1.540
- C5-C6: 1.517
- C6-O7: 1.423
- C4-C8: 1.555
- C8-C9: 1.551
- C9-C10: 1.528
- C10-C11: 1.526
- C11-S12: 1.816
- S12-C13: 1.832
- C13-C14: 1.536
- C14-C15: 1.530
- C15-C16: 1.532
- C16-C17: 1.529
- C17-C18: 1.530
- C18-C19: 1.538
- C19-C20: 1.532
- C4-S21: 1.849
- S21-C22: 1.767
- S21=O23: 1.438
- S21=O24: 1.438
- C20-C8: 1.537
- C19-C13: 1.537
- C1-H25: 1.087
- C1-H26: 1.086
- C1-H27: 1.088
- C5-H28: 1.091
- C5-H29: 1.090
- C6-H30: 1.091
- C6-H31: 1.093
- O7-H32: 0.959
- C8-H33: 1.086
- C9-H34: 1.089
- C9-H35: 1.094
- C10-H36: 1.091
- C10-H37: 1.094
- C11-H38: 1.091
- C11-H39: 1.090
- C13-H40: 1.094
- C14-H41: 1.091
- C14-H42: 1.093
- C15-H43: 1.092
- C15-H44: 1.092
- C16-H45: 1.091
- C16-H46: 1.093
- C17-H47: 1.091
- C17-H48: 1.093
- C18-H49: 1.093
- C18-H50: 1.094
- C19-H51: 1.092
- C20-H52: 1.087
- C20-H53: 1.094
- C22-H54: 1.086
- C22-H55: 1.086
- C22-H56: 1.088

angle: value (degrees)
- C1-C2-O3: 121.3
- C1-C2-C4: 120.4
- O3-C2-C4: 118.2
- C2-C4-C5: 114.8
- C2-C4-C8: 110.0
- C2-C4-S21: 102.0
- C5-C4-C8: 115.7
- C5-C4-S21: 103.2
- C8-C4-S21: 109.8
- C4-C5-C6: 117.1
- C5-C6-O7: 110.3
- C4-C8-C9: 112.3
- C4-C8-C20: 112.7
- C9-C8-C20: 111.5

### CO[C@@H]1NC(=O)[C@H]1Br

bond: length (Å)
- C1-O2: 1.418
- O2-C3: 1.390
- C3-N4: 1.441
- N4-C5: 1.372
- C5=O6: 1.196
- C5-C7: 1.541
- C7-Br8: 1.917
- C7-C3: 1.554
- C1-H9: 1.084
- C1-H10: 1.093
- C1-H11: 1.093
- C3-H12: 1.094
- N4-H13: 1.006
- C7-H14: 1.085

angle: value (degrees)
- C1-O2-C3: 111.3
- O2-C3-N4: 111.6
- O2-C3-C7: 115.6
- N4-C3-C7: 87.4
- C3-N4-C5: 96.7
- N4-C5-O6: 133.6
- N4-C5-C7: 90.4
- O6-C5-C7: 136.0
- C5-C7-Br8: 114.8
- C5-C7-C3: 85.5
- Br8-C7-C3: 116.8